Calculated bond dissociation enthalpy by substituent (isolated molecules, 298.15 K, ±0.6 kcal/mol):

substituent: molecule, product, bond dissociation enthalpy (kcal/mol)
methoxycarbonyl: COC(=O)c1ccc(C2CC2)cn1, COC(=O)c1c[c]c(C2CC2)cn1 + [H], 110.5
ethyl: CCc1ccc(C2CC2)cn1, CCc1c[c]c(C2CC2)cn1 + [H], 110.8
tert-butyl: CC(C)(C)c1ccc(C2CC2)cn1, CC(C)(C)c1c[c]c(C2CC2)cn1 + [H], 111.1
dimethylamino: CN(C)c1ccc(C2CC2)cn1, CN(C)c1c[c]c(C2CC2)cn1 + [H], 111.2
isopropyl: CC(C)c1ccc(C2CC2)cn1, CC(C)c1c[c]c(C2CC2)cn1 + [H], 111.2
benzyl: c1ccc(Cc2ccc(C3CC3)cn2)cc1, [c]1cc(Cc2ccccc2)ncc1C1CC1 + [H], 111.3
H: c1cncc(C2CC2)c1, [c]1ccncc1C1CC1 + [H], 111.4
phenyl: c1ccc(-c2ccc(C3CC3)cn2)cc1, [c]1cc(-c2ccccc2)ncc1C1CC1 + [H], 111.4
hydroxy: Oc1ccc(C2CC2)cn1, Oc1c[c]c(C2CC2)cn1 + [H], 111.4
acetyl: CC(=O)c1ccc(C2CC2)cn1, CC(=O)c1c[c]c(C2CC2)cn1 + [H], 111.5
vinyl: C=Cc1ccc(C2CC2)cn1, C=Cc1c[c]c(C2CC2)cn1 + [H], 111.5
amino: Nc1ccc(C2CC2)cn1, Nc1c[c]c(C2CC2)cn1 + [H], 111.5
methylthio: CSc1ccc(C2CC2)cn1, CSc1c[c]c(C2CC2)cn1 + [H], 111.5
mercapto: Sc1ccc(C2CC2)cn1, Sc1c[c]c(C2CC2)cn1 + [H], 111.7
formyl: O=Cc1ccc(C2CC2)cn1, O=Cc1c[c]c(C2CC2)cn1 + [H], 111.7
carbamoyl: NC(=O)c1ccc(C2CC2)cn1, NC(=O)c1c[c]c(C2CC2)cn1 + [H], 111.7
hydroxymethyl: OCc1ccc(C2CC2)cn1, OCc1c[c]c(C2CC2)cn1 + [H], 111.7
ethynyl: C#Cc1ccc(C2CC2)cn1, C#Cc1c[c]c(C2CC2)cn1 + [H], 111.8
methoxy: COc1ccc(C2CC2)cn1, COc1c[c]c(C2CC2)cn1 + [H], 111.8
aminomethyl: NCc1ccc(C2CC2)cn1, NCc1c[c]c(C2CC2)cn1 + [H], 111.8
acetamido: CC(=O)Nc1ccc(C2CC2)cn1, CC(=O)Nc1c[c]c(C2CC2)cn1 + [H], 111.8
bromo: Brc1ccc(C2CC2)cn1, Brc1c[c]c(C2CC2)cn1 + [H], 111.8
fluoro: Fc1ccc(C2CC2)cn1, Fc1c[c]c(C2CC2)cn1 + [H], 111.8
methylsulfonyl: CS(=O)(=O)c1ccc(C2CC2)cn1, CS(=O)(=O)c1c[c]c(C2CC2)cn1 + [H], 111.9
chloro: Clc1ccc(C2CC2)cn1, Clc1c[c]c(C2CC2)cn1 + [H], 112.0
cyclopropyl: c1cc(C2CC2)ncc1C1CC1, [c]1cc(C2CC2)ncc1C1CC1 + [H], 112.0
acetoxy: CC(=O)Oc1ccc(C2CC2)cn1, CC(=O)Oc1c[c]c(C2CC2)cn1 + [H], 112.1
carboxy: O=C(O)c1ccc(C2CC2)cn1, O=C(O)c1c[c]c(C2CC2)cn1 + [H], 112.1
trifluoromethyl: FC(F)(F)c1ccc(C2CC2)cn1, FC(F)(F)c1c[c]c(C2CC2)cn1 + [H], 112.2
cyano: N#Cc1ccc(C2CC2)cn1, N#Cc1c[c]c(C2CC2)cn1 + [H], 112.3
nitro: O=[N+]([O-])c1ccc(C2CC2)cn1, O=[N+]([O-])c1c[c]c(C2CC2)cn1 + [H], 112.5

silyl: CC([SiH3])=S, [CH3] + [SiH3][C]=S, 77.1
propynyl: CC#CC(C)=S, CC#C[C]=S + [CH3], 78.1
dimethylphosphino: CC(=S)P(C)C, [CH3] + CP(C)[C]=S, 78.5
ethynyl: C#CC(C)=S, C#C[C]=S + [CH3], 78.6
dihydroxyboryl: CC(=S)B(O)O, [CH3] + OB(O)[C]=S, 80.1
methylthio: CSC(C)=S, CS[C]=S + [CH3], 81.6
dimethylamino: CC(=S)N(C)C, [CH3] + CN(C)[C]=S, 81.7
4-cyanophenyl: CC(=S)c1ccc(C#N)cc1, [CH3] + N#Cc1ccc([C]=S)cc1, 82.1
tert-butyl: CC(=S)C(C)(C)C, [CH3] + CC(C)(C)[C]=S, 82.6
4-aminophenyl: CC(=S)c1ccc(N)cc1, [CH3] + Nc1ccc([C]=S)cc1, 82.7
cyano: CC(=S)C#N, [CH3] + N#C[C]=S, 82.9
4-methoxyphenyl: COc1ccc(C(C)=S)cc1, COc1ccc([C]=S)cc1 + [CH3], 82.9
formyl: CC(=S)C=O, [CH3] + O=C[C]=S, 83.0
4-methylphenyl: CC(=S)c1ccc(C)cc1, [CH3] + Cc1ccc([C]=S)cc1, 83.3
2-thienyl: CC(=S)c1cccs1, [CH3] + S=[C]c1cccs1, 83.3
phenyl: CC(=S)c1ccccc1, [CH3] + S=[C]c1ccccc1, 83.4
methoxycarbonyl: COC(=O)C(C)=S, COC(=O)[C]=S + [CH3], 83.4
2-hydroxyethyl: CC(=S)CCO, [CH3] + OCC[C]=S, 83.6
4-chlorophenyl: CC(=S)c1ccc(Cl)cc1, [CH3] + S=[C]c1ccc(Cl)cc1, 83.6
acetamido: CC(=O)NC(C)=S, CC(=O)N[C]=S + [CH3], 83.6
ethyl: CCC(C)=S, CC[C]=S + [CH3], 83.6
isopropyl: CC(=S)C(C)C, [CH3] + CC(C)[C]=S, 84.1
cyclopropyl: CC(=S)C1CC1, [CH3] + S=[C]C1CC1, 84.4
methoxymethyl: COCC(C)=S, COC[C]=S + [CH3], 84.6
methyl: CC(C)=S, [CH3] + C[C]=S, 84.9
carboxy: CC(=S)C(=O)O, [CH3] + O=C(O)[C]=S, 85.5
bromo: CC(=S)Br, [CH3] + S=[C]Br, 85.9
benzyl: CC(=S)Cc1ccccc1, [CH3] + S=[C]Cc1ccccc1, 86.3
chloromethyl: CC(=S)CCl, [CH3] + S=[C]CCl, 86.6
methylsulfinyl: CC(=S)S(C)=O, [CH3] + CS(=O)[C]=S, 86.9
propargyl: C#CCC(C)=S, C#CC[C]=S + [CH3], 87.0
carbamoyl: CC(=S)C(N)=O, [CH3] + NC(=O)[C]=S, 87.5
acetoxy: CC(=O)OC(C)=S, CC(=O)O[C]=S + [CH3], 87.8
trifluoromethyl: CC(=S)C(F)(F)F, [CH3] + FC(F)(F)[C]=S, 88.6
difluoromethyl: CC(=S)C(F)F, [CH3] + FC(F)[C]=S, 89.0
nitro: CC(=S)[N+](=O)[O-], [CH3] + O=[N+]([O-])[C]=S, 89.8
trifluoromethoxy: CC(=S)OC(F)(F)F, [CH3] + FC(F)(F)O[C]=S, 90.0
methoxy: COC(C)=S, CO[C]=S + [CH3], 90.6
hydroxy: CC(O)=S, [CH3] + O[C]=S, 92.4
fluoro: CC(F)=S, [CH3] + F[C]=S, 94.2

H: CNC(=O)NCc1ccccc1, C[NH] + O=[C]NCc1ccccc1, 93.9
ethynyl: C#CCNC(=O)NCc1ccccc1, C#CC[NH] + O=[C]NCc1ccccc1, 94.1
methyl: CCNC(=O)NCc1ccccc1, CC[NH] + O=[C]NCc1ccccc1, 94.2
carbamoyl: NC(=O)CNC(=O)NCc1ccccc1, [NH]CC(N)=O + O=[C]NCc1ccccc1, 94.2
fluoro: O=C(NCF)NCc1ccccc1, O=[C]NCc1ccccc1 + [NH]CF, 94.2
ethyl: CCCNC(=O)NCc1ccccc1, CCC[NH] + O=[C]NCc1ccccc1, 94.2
mercapto: O=C(NCS)NCc1ccccc1, O=[C]NCc1ccccc1 + [NH]CS, 94.4
cyclopropyl: O=C(NCc1ccccc1)NCC1CC1, O=[C]NCc1ccccc1 + [NH]CC1CC1, 94.4
chloro: O=C(NCCl)NCc1ccccc1, O=[C]NCc1ccccc1 + [NH]CCl, 94.5
hydroxymethyl: O=C(NCCO)NCc1ccccc1, O=[C]NCc1ccccc1 + [NH]CCO, 94.7
isopropyl: CC(C)CNC(=O)NCc1ccccc1, CC(C)C[NH] + O=[C]NCc1ccccc1, 94.7
cyano: N#CCNC(=O)NCc1ccccc1, N#CC[NH] + O=[C]NCc1ccccc1, 94.7
vinyl: C=CCNC(=O)NCc1ccccc1, C=CC[NH] + O=[C]NCc1ccccc1, 94.8
carboxy: O=C(O)CNC(=O)NCc1ccccc1, [NH]CC(=O)O + O=[C]NCc1ccccc1, 94.8
methoxycarbonyl: COC(=O)CNC(=O)NCc1ccccc1, COC(=O)C[NH] + O=[C]NCc1ccccc1, 94.8
amino: NCNC(=O)NCc1ccccc1, [NH]CN + O=[C]NCc1ccccc1, 95.0
aminomethyl: NCCNC(=O)NCc1ccccc1, [NH]CCN + O=[C]NCc1ccccc1, 95.0
tert-butyl: CC(C)(C)CNC(=O)NCc1ccccc1, CC(C)(C)C[NH] + O=[C]NCc1ccccc1, 95.0
methylthio: CSCNC(=O)NCc1ccccc1, CSC[NH] + O=[C]NCc1ccccc1, 95.1
bromo: O=C(NCBr)NCc1ccccc1, O=[C]NCc1ccccc1 + [NH]CBr, 95.1
trifluoromethyl: O=C(NCc1ccccc1)NCC(F)(F)F, O=[C]NCc1ccccc1 + [NH]CC(F)(F)F, 95.2
nitro: O=C(NCc1ccccc1)NC[N+](=O)[O-], O=[C]NCc1ccccc1 + [NH]C[N+](=O)[O-], 95.3
formyl: O=CCNC(=O)NCc1ccccc1, [NH]CC=O + O=[C]NCc1ccccc1, 95.4
methoxy: COCNC(=O)NCc1ccccc1, COC[NH] + O=[C]NCc1ccccc1, 95.5
acetyl: CC(=O)CNC(=O)NCc1ccccc1, CC(=O)C[NH] + O=[C]NCc1ccccc1, 95.5
phenyl: O=C(NCc1ccccc1)NCc1ccccc1, O=[C]NCc1ccccc1 + [NH]Cc1ccccc1, 95.6
dimethylamino: CN(C)CNC(=O)NCc1ccccc1, CN(C)C[NH] + O=[C]NCc1ccccc1, 95.7
hydroxy: O=C(NCO)NCc1ccccc1, O=[C]NCc1ccccc1 + [NH]CO, 96.7
methylsulfonyl: CS(=O)(=O)CNC(=O)NCc1ccccc1, CS(=O)(=O)C[NH] + O=[C]NCc1ccccc1, 96.9
acetamido: CC(=O)NCNC(=O)NCc1ccccc1, CC(=O)NC[NH] + O=[C]NCc1ccccc1, 97.9
acetoxy: CC(=O)OCNC(=O)NCc1ccccc1, CC(=O)OC[NH] + O=[C]NCc1ccccc1, 98.1